Conformers (computed, gas phase, atoms numbered as in the SMILES, hydrogens last, from a machine-learned potential, ±0.1 kcal/mol):

C[S@](=O)CC(=O)C[C@@H](O)S(C)(=O)=O:

conformer: shape | relative energy (kcal/mol)
1: C1-S2-C4-C5 60°; S2-C4-C5-O6 -72°; C4-C5-C7-C8 -71°; C5-C7-C8-O9 70°; C7-C8-O9-H22 -97°; hydrogen bond O9-H···O3 1.75 Å | 0.00
2: C1-S2-C4-C5 51°; S2-C4-C5-O6 -108°; C4-C5-C7-C8 -171°; C5-C7-C8-O9 -40°; C7-C8-O9-H22 43°; hydrogen bond O9-H···O6 1.85 Å | 0.43
3: C1-S2-C4-C5 45°; S2-C4-C5-O6 -86°; C4-C5-C7-C8 -55°; C5-C7-C8-O9 159°; C7-C8-O9-H22 75°; hydrogen bond O9-H···O13 2.23 Å | 0.58
4: C1-S2-C4-C5 -177°; S2-C4-C5-O6 127°; C4-C5-C7-C8 -64°; C5-C7-C8-O9 63°; C7-C8-O9-H22 35°; hydrogen bond O9-H···O3 1.78 Å | 0.75
5: C1-S2-C4-C5 -73°; S2-C4-C5-O6 -1°; C4-C5-C7-C8 -132°; C5-C7-C8-O9 -52°; C7-C8-O9-H22 31°; hydrogen bond O9-H···O6 1.86 Å | 1.04

C#CNC(=S)Nc1ccc(C#N)cc1:

1: C2-N3-C4-S5 -180°; N3-C4-N6-C7 -180°; C4-N6-C7-C8 -15° | 0.00
2: C2-N3-C4-S5 153°; N3-C4-N6-C7 -33°; C4-N6-C7-C8 158° | 3.69
3: C2-N3-C4-S5 -2°; N3-C4-N6-C7 -14°; C4-N6-C7-C8 -39° | 4.65
4: C2-N3-C4-S5 -3°; N3-C4-N6-C7 178°; C4-N6-C7-C8 -38° | 6.27

CC[C@H](c1ccccc1)S(C)(=O)=O:

1: C1-C2-C3-C4 -64°; C2-C3-C4-C5 -56°; C2-C3-S10-C11 176° | 0.00
2: C1-C2-C3-C4 -169°; C2-C3-C4-C5 124°; C2-C3-S10-C11 168° | 1.30
3: C1-C2-C3-C4 -64°; C2-C3-C4-C5 -28°; C2-C3-S10-C11 74° | 1.46
4: C1-C2-C3-C4 55°; C2-C3-C4-C5 -75°; C2-C3-S10-C11 -174° | 2.23
5: C1-C2-C3-C4 -61°; C2-C3-C4-C5 -53°; C2-C3-S10-C11 -64° | 2.28

CC(=O)c1ccncc1C=O:

1: C1-C2-C4-C5 -25°; C8-C9-C10-O11 -24° | 0.00
2: C1-C2-C4-C5 -136°; C8-C9-C10-O11 17° | 2.10